## Computed bond lengths and angles (gas phase, atoms numbered as in the SMILES, hydrogens last)

### FC(F)(F)c1ncc2csnc2n1

{"bond": "F1-C2", "length_angstrom": 1.335}
{"bond": "C2-F3", "length_angstrom": 1.323}
{"bond": "C2-F4", "length_angstrom": 1.335}
{"bond": "C2-C5", "length_angstrom": 1.520}
{"bond": "C5:N6", "length_angstrom": 1.370}
{"bond": "N6:C7", "length_angstrom": 1.305}
{"bond": "C7:C8", "length_angstrom": 1.418}
{"bond": "C8:C9", "length_angstrom": 1.387}
{"bond": "C9:S10", "length_angstrom": 1.681}
{"bond": "S10:N11", "length_angstrom": 1.624}
{"bond": "N11:C12", "length_angstrom": 1.335}
{"bond": "C12:N13", "length_angstrom": 1.362}
{"bond": "N13:C5", "length_angstrom": 1.299}
{"bond": "C12:C8", "length_angstrom": 1.427}

{"angle": "F1-C2-F3", "value_degrees": 108.1}
{"angle": "F1-C2-F4", "value_degrees": 107.7}
{"angle": "F1-C2-C5", "value_degrees": 110.3}
{"angle": "F3-C2-F4", "value_degrees": 108.1}
{"angle": "F3-C2-C5", "value_degrees": 112.2}
{"angle": "F4-C2-C5", "value_degrees": 110.3}
{"angle": "C2-C5-N6", "value_degrees": 112.8}
{"angle": "C2-C5-N13", "value_degrees": 117.6}
{"angle": "N6-C5-N13", "value_degrees": 129.7}
{"angle": "C5-N6-C7", "value_degrees": 116.6}
{"angle": "N6-C7-C8", "value_degrees": 120.9}
{"angle": "C7-C8-C9", "value_degrees": 132.8}
{"angle": "C7-C8-C12", "value_degrees": 116.9}
{"angle": "C9-C8-C12", "value_degrees": 110.3}

### FC(F)(F)c1ncn[nH]1

{"bond": "F1-C2", "length_angstrom": 1.342}
{"bond": "C2-F3", "length_angstrom": 1.327}
{"bond": "C2-F4", "length_angstrom": 1.327}
{"bond": "C2-C5", "length_angstrom": 1.496}
{"bond": "C5:N6", "length_angstrom": 1.313}
{"bond": "N6:C7", "length_angstrom": 1.360}
{"bond": "C7:N8", "length_angstrom": 1.323}
{"bond": "N8:N9", "length_angstrom": 1.346}
{"bond": "N9:C5", "length_angstrom": 1.341}

{"angle": "F1-C2-F3", "value_degrees": 107.9}
{"angle": "F1-C2-F4", "value_degrees": 107.9}
{"angle": "F1-C2-C5", "value_degrees": 109.3}
{"angle": "F3-C2-F4", "value_degrees": 108.0}
{"angle": "F3-C2-C5", "value_degrees": 111.7}
{"angle": "F4-C2-C5", "value_degrees": 111.8}
{"angle": "C2-C5-N6", "value_degrees": 126.2}
{"angle": "C2-C5-N9", "value_degrees": 123.0}
{"angle": "N6-C5-N9", "value_degrees": 110.8}
{"angle": "C5-N6-C7", "value_degrees": 102.1}
{"angle": "N6-C7-N8", "value_degrees": 115.1}
{"angle": "C7-N8-N9", "value_degrees": 102.1}
{"angle": "N8-N9-C5", "value_degrees": 109.8}